**Enthalpies of isomers (calculated, isolated molecules, 298.15 K)**

C12H11BrO (±0.6 kcal/mol):

isomer: enthalpy above the lowest of these (kcal/mol)
Br[C@@H]1C=C[C@@H](Oc2ccccc2)C=C1: 0.0
Br/C=C/C=C/C=C\Oc1ccccc1: 13.4

C7H14OSi (±0.19 kcal/mol):

C[Si](C)(C)[C@H]1C[C@@H]1C=O: 0.0
C[Si](C)(C)[C@H]1C[C@H]1C=O: 1.8